Calculated reaction enthalpies from bond strengths (gas phase, 298.15 K, bond dissociation enthalpies in kJ/mol, machine-learned potential, ±2 kJ/mol):

COC(=O)c1cccc(C=O)n1 + [H][H] -> O=Cc1cccc(C=O)n1 + CO
Broken: C-O in COC(=O)c1cccc(C=O)n1 423.0, H-H in [H][H] 435.4
Formed: C-H in O=Cc1cccc(C=O)n1 391.3, O-H in CO 438.1
ΔH = 858.4 - 829.4 = 29.0 kJ/mol

O=C1OC(CO)CC1C1CC1 + BrBr -> O=C1OC(CO)CC1Br + BrC1CC1
Broken: C-C in O=C1OC(CO)CC1C1CC1 389.6, Br-Br in BrBr 192.5
Formed: C-Br in O=C1OC(CO)CC1Br 260.9, C-Br in BrC1CC1 324.3
ΔH = 582.1 - 585.2 = -3.1 kJ/mol